Conformers of C=C[C@H](OC/C=C/OC(F)(F)F)C(F)(F)F, calculated (isolated molecules, atoms numbered as in the SMILES, hydrogens last, ±0.4 kJ/mol):

conformer,shape,ΔE (kJ/mol)
1,C1-C2-C3-O4 -124°; C2-C3-O4-C5 68°; C3-O4-C5-C6 64°; O4-C5-C6-C7 -119°; C6-C7-O8-C9 -172°,0.0
2,C1-C2-C3-O4 -126°; C2-C3-O4-C5 143°; C3-O4-C5-C6 -79°; O4-C5-C6-C7 -8°; C6-C7-O8-C9 -168°,3.6
3,C1-C2-C3-O4 -121°; C2-C3-O4-C5 76°; C3-O4-C5-C6 -175°; O4-C5-C6-C7 2°; C6-C7-O8-C9 -175°,3.7
4,C1-C2-C3-O4 -122°; C2-C3-O4-C5 73°; C3-O4-C5-C6 176°; O4-C5-C6-C7 119°; C6-C7-O8-C9 -174°,4.8
5,C1-C2-C3-O4 9°; C2-C3-O4-C5 82°; C3-O4-C5-C6 84°; O4-C5-C6-C7 12°; C6-C7-O8-C9 169°,4.9